Computed isomers (gas phase, 298.15 K)

C2H6FNO3S (±0.4 kcal/mol):

| isomer | relative enthalpy (kcal/mol) |
| --- | --- |
| O=S(=O)(CF)NCO | 4.5 |
| O=S(=O)(CO)NCF | 0.0 |

C6H9FO (±0.4 kcal/mol):

| isomer | relative enthalpy (kcal/mol) |
| --- | --- |
| C=C(C)/C=C/[C@@H](O)F | 6.1 |
| OC1=CCC[C@@H]1CF | 0.0 |

C6H9NO2 (±0.19 kcal/mol):

| isomer | relative enthalpy (kcal/mol) |
| --- | --- |
| C=C(C)/C=N\CC(=O)O | 6.0 |
| C=C(C)/C=N/CC(=O)O | 0.0 |

C11H7NO (±0.6 kcal/mol):

| isomer | relative enthalpy (kcal/mol) |
| --- | --- |
| C#Cc1cc(-c2ccccc2)no1 | 53.3 |
| C(#Cc1cnoc1)c1ccccc1 | 52.8 |
| C#Cc1cc(-c2ccccc2)on1 | 52.7 |
| C#Cc1nc(-c2ccccc2)co1 | 30.8 |
| C#Cc1coc(-c2ccccc2)n1 | 27.4 |
| N#Cc1cocc1-c1ccccc1 | 1.4 |
| C=Cc1cc2ccc(C#N)cc2o1 | 1.0 |
| N#Cc1ccc(-c2ccccc2)o1 | 0.0 |